## Bond dissociation enthalpies, computed (isolated molecules, 298.15 K, from a machine-learned potential, ±2 kJ/mol)

### OCC1CCC(C2CC2)CC1

{"bond": "C-C", "radicals_formed": "[CH2]O + [CH]1CCC(C2CC2)CC1", "bond_dissociation_enthalpy_kj_per_mol": 359.5}
{"bond": "C-O", "radicals_formed": "[OH] (hydroxyl radical) + [CH2]C1CCC(C2CC2)CC1", "bond_dissociation_enthalpy_kj_per_mol": 394.9}
{"bond": "C-H", "radicals_formed": "O[CH]C1CCC(C2CC2)CC1 + [H] (hydrogen atom)", "bond_dissociation_enthalpy_kj_per_mol": 398.5}
{"bond": "C-H", "radicals_formed": "OCC1CC[C](C2CC2)CC1 + [H] (hydrogen atom)", "bond_dissociation_enthalpy_kj_per_mol": 403.1}
{"bond": "C-H", "radicals_formed": "OC[C]1CCC(C2CC2)CC1 + [H] (hydrogen atom)", "bond_dissociation_enthalpy_kj_per_mol": 411.6}
{"bond": "C-C", "radicals_formed": "OCC1CC[CH]CC1 + [CH]1CC1", "bond_dissociation_enthalpy_kj_per_mol": 411.6}
{"bond": "C-H", "radicals_formed": "OCC1[CH]CC(C2CC2)CC1 + [H] (hydrogen atom)", "bond_dissociation_enthalpy_kj_per_mol": 413.2}
{"bond": "C-H", "radicals_formed": "OCC1C[CH]C(C2CC2)CC1 + [H] (hydrogen atom)", "bond_dissociation_enthalpy_kj_per_mol": 415.4}
{"bond": "O-H", "radicals_formed": "[O]CC1CCC(C2CC2)CC1 + [H] (hydrogen atom)", "bond_dissociation_enthalpy_kj_per_mol": 436.6}
{"bond": "C-H", "radicals_formed": "OCC1CCC([C]2CC2)CC1 + [H] (hydrogen atom)", "bond_dissociation_enthalpy_kj_per_mol": 445.5}
{"bond": "C-H", "radicals_formed": "OCC1CCC(C2[CH]C2)CC1 + [H] (hydrogen atom)", "bond_dissociation_enthalpy_kj_per_mol": 454.9}

### OCC1CCC(Cl)CC1

{"bond": "C-C", "radicals_formed": "[CH2]O + ClC1CC[CH]CC1", "bond_dissociation_enthalpy_kj_per_mol": 360.4}
{"bond": "C-Cl", "radicals_formed": "OCC1CC[CH]CC1 + [Cl] (chlorine atom)", "bond_dissociation_enthalpy_kj_per_mol": 361.5}
{"bond": "C-O", "radicals_formed": "[OH] (hydroxyl radical) + [CH2]C1CCC(Cl)CC1", "bond_dissociation_enthalpy_kj_per_mol": 394.3}
{"bond": "C-H", "radicals_formed": "O[CH]C1CCC(Cl)CC1 + [H] (hydrogen atom)", "bond_dissociation_enthalpy_kj_per_mol": 398.7}
{"bond": "C-H", "radicals_formed": "OCC1CC[C](Cl)CC1 + [H] (hydrogen atom)", "bond_dissociation_enthalpy_kj_per_mol": 404.3}
{"bond": "C-H", "radicals_formed": "OC[C]1CCC(Cl)CC1 + [H] (hydrogen atom)", "bond_dissociation_enthalpy_kj_per_mol": 409.7}
{"bond": "C-H", "radicals_formed": "OCC1C[CH]C(Cl)CC1 + [H] (hydrogen atom)", "bond_dissociation_enthalpy_kj_per_mol": 410.7}
{"bond": "C-H", "radicals_formed": "OCC1[CH]CC(Cl)CC1 + [H] (hydrogen atom)", "bond_dissociation_enthalpy_kj_per_mol": 415.2}
{"bond": "O-H", "radicals_formed": "[O]CC1CCC(Cl)CC1 + [H] (hydrogen atom)", "bond_dissociation_enthalpy_kj_per_mol": 438.5}